Reaction enthalpies from bond strengths, computed (gas phase, 298.15 K, bond dissociation enthalpies in kJ/mol, machine-learned potential, ±1.9 kJ/mol)

CSC1(F)CCCN1 + [H][H] (hydrogen) -> F (hydrogen fluoride) + CSC1CCCN1; broken F-C in CSC1(F)CCCN1 455.8, H-H in [H][H] (hydrogen) 435.4; formed F-H in F (hydrogen fluoride) 570.3, C-H in CSC1CCCN1 364.2; ΔH 891.2 - 934.5 = -43.3 kJ/mol